# Computed reaction energies (isolated molecules, 298.15 K, ±0.03 eV)

reaction                                                                   heat of reaction (eV)
CC(=O)C1CCN([N+](=O)[O-])C1 + ClCl = CC(=O)C1CC(Cl)N([N+](=O)[O-])C1 + Cl  -1.346